Enthalpies of homolysis, calculated (gas phase, 298.15 K, machine-learned potential, ±0.5 kcal/mol)

CC(=N)[N+](=O)[O-]:

| bond | radicals formed | enthalpy of homolysis (kcal/mol) |
| --- | --- | --- |
| C-C | methyl radical, [CH3] + N=[C][N+](=O)[O-] | 100.5 |
| N-H | CC(=[N])[N+](=O)[O-] + hydrogen atom, [H] | 99.9 |
| C-H | [CH2]C(=N)[N+](=O)[O-] + hydrogen atom, [H] | 93.5 |
| C-N | C[C]=N + O=[N+][O-] | 59.6 |

CC(=N)[SiH3]:

| bond | radicals formed | enthalpy of homolysis (kcal/mol) |
| --- | --- | --- |
| C-H | [CH2]C(=N)[SiH3] + hydrogen atom, [H] | 91.9 |
| Si-H | CC(=N)[SiH2] + hydrogen atom, [H] | 90.0 |
| N-H | CC(=[N])[SiH3] + hydrogen atom, [H] | 84.8 |
| C-C | methyl radical, [CH3] + N=[C][SiH3] | 81.7 |
| C-Si | C[C]=N + [SiH3] | 78.1 |

CC(=N)c1ccc(C#N)cc1:

| bond | radicals formed | enthalpy of homolysis (kcal/mol) |
| --- | --- | --- |
| C-C | CC(=N)c1cc[c]cc1 + [C]#N | 133.7 |
| C-H | CC(=N)c1c[c]c(C#N)cc1 + hydrogen atom, [H] | 114.6 |
| C-H | CC(=N)c1[c]cc(C#N)cc1 + hydrogen atom, [H] | 112.3 |
| C-C | C[C]=N + N#Cc1cc[c]cc1 | 102.6 |
| C-H | [CH2]C(=N)c1ccc(C#N)cc1 + hydrogen atom, [H] | 93.7 |
| N-H | CC(=[N])c1ccc(C#N)cc1 + hydrogen atom, [H] | 92.2 |
| C-C | methyl radical, [CH3] + N#Cc1ccc([C]=N)cc1 | 89.7 |

CC(=N)c1ccc(C(F)(F)F)cc1:

| bond | radicals formed | enthalpy of homolysis (kcal/mol) |
| --- | --- | --- |
| C-F | CC(=N)c1ccc([C](F)F)cc1 + fluorine atom, [F] | 117.6 |
| C-H | CC(=N)c1c[c]c(C(F)(F)F)cc1 + hydrogen atom, [H] | 114.0 |
| C-H | CC(=N)c1[c]cc(C(F)(F)F)cc1 + hydrogen atom, [H] | 112.2 |
| C-C | CC(=N)c1cc[c]cc1 + F[C](F)F | 110.5 |
| C-C | C[C]=N + FC(F)(F)c1cc[c]cc1 | 102.5 |
| C-H | [CH2]C(=N)c1ccc(C(F)(F)F)cc1 + hydrogen atom, [H] | 93.4 |
| N-H | CC(=[N])c1ccc(C(F)(F)F)cc1 + hydrogen atom, [H] | 91.9 |
| C-C | methyl radical, [CH3] + N=[C]c1ccc(C(F)(F)F)cc1 | 89.5 |

CC(=N)c1ccc(C)cc1:

| bond | radicals formed | enthalpy of homolysis (kcal/mol) |
| --- | --- | --- |
| C-H | CC(=N)c1[c]cc(C)cc1 + hydrogen atom, [H] | 112.7 |
| C-H | CC(=N)c1c[c]c(C)cc1 + hydrogen atom, [H] | 112.3 |
| C-C | CC(=N)c1cc[c]cc1 + methyl radical, [CH3] | 103.5 |
| C-C | C[C]=N + Cc1cc[c]cc1 | 102.7 |
| C-H | [CH2]C(=N)c1ccc(C)cc1 + hydrogen atom, [H] | 93.5 |
| N-H | CC(=[N])c1ccc(C)cc1 + hydrogen atom, [H] | 91.4 |
| C-H | [CH2]c1ccc(C(C)=N)cc1 + hydrogen atom, [H] | 89.9 |
| C-C | methyl radical, [CH3] + Cc1ccc([C]=N)cc1 | 88.8 |

CC(=N)c1ccc([N+](=O)[O-])cc1:

| bond | radicals formed | enthalpy of homolysis (kcal/mol) |
| --- | --- | --- |
| C-H | CC(=N)c1c[c]c([N+](=O)[O-])cc1 + hydrogen atom, [H] | 115.4 |
| C-H | CC(=N)c1[c]cc([N+](=O)[O-])cc1 + hydrogen atom, [H] | 112.4 |
| C-C | C[C]=N + O=[N+]([O-])c1cc[c]cc1 | 102.7 |
| C-H | [CH2]C(=N)c1ccc([N+](=O)[O-])cc1 + hydrogen atom, [H] | 93.4 |
| N-H | CC(=[N])c1ccc([N+](=O)[O-])cc1 + hydrogen atom, [H] | 92.2 |
| C-C | methyl radical, [CH3] + N=[C]c1ccc([N+](=O)[O-])cc1 | 88.8 |
| C-N | CC(=N)c1cc[c]cc1 + O=[N+][O-] | 73.5 |

CC(=N)c1ccco1:

| bond | radicals formed | enthalpy of homolysis (kcal/mol) |
| --- | --- | --- |
| C-H | CC(=N)c1c[c]co1 + hydrogen atom, [H] | 120.0 |
| C-H | CC(=N)c1[c]cco1 + hydrogen atom, [H] | 119.9 |
| C-H | CC(=N)c1cc[c]o1 + hydrogen atom, [H] | 119.9 |
| C-C | C[C]=N + [c]1ccco1 | 112.4 |
| C-H | [CH2]C(=N)c1ccco1 + hydrogen atom, [H] | 94.0 |
| N-H | CC(=[N])c1ccco1 + hydrogen atom, [H] | 93.5 |
| C-C | methyl radical, [CH3] + N=[C]c1ccco1 | 91.6 |

CC(=N)c1cccs1:

| bond | radicals formed | enthalpy of homolysis (kcal/mol) |
| --- | --- | --- |
| C-H | CC(=N)c1cc[c]s1 + hydrogen atom, [H] | 117.2 |
| C-H | CC(=N)c1c[c]cs1 + hydrogen atom, [H] | 115.5 |
| C-H | CC(=N)c1[c]ccs1 + hydrogen atom, [H] | 115.0 |
| C-C | C[C]=N + [c]1cccs1 | 108.9 |
| C-H | [CH2]C(=N)c1cccs1 + hydrogen atom, [H] | 94.1 |
| N-H | CC(=[N])c1cccs1 + hydrogen atom, [H] | 92.7 |
| C-C | methyl radical, [CH3] + N=[C]c1cccs1 | 89.1 |